**Torsional energies (calculated, gas phase, the rest relaxed at each angle, atoms numbered as in the SMILES, hydrogens last, ±0.4 kJ/mol)**

O=C(O)c1ccc[nH]1

| O1-C2-C4-C5 angle (degrees) | torsional energy (kJ/mol) |
| --- | --- |
| -150 | 7 |
| -120 | 27 |
| -90 | 50 |
| -60 | 33 |
| -30 | 13 |
| 0 | 5 |
| 30 | 13 |
| 60 | 33 |
| 90 | 50 |
| 120 | 27 |
| 150 | 7 |
| 180 | 0 |

C=CC(=C)C#N

| C1-C2-C3-C4 angle (degrees) | torsional energy (kJ/mol) |
| --- | --- |
| -150 | 7 |
| -120 | 22 |
| -90 | 26 |
| -60 | 17 |
| -30 | 14 |
| 0 | 16 |
| 30 | 14 |
| 60 | 17 |
| 90 | 26 |
| 120 | 22 |
| 150 | 7 |
| 180 | 0 |

C[P@@H]O

| C1-P2-O3-H8 angle (degrees) | torsional energy (kJ/mol) |
| --- | --- |
| -150 | 0 |
| -120 | 1 |
| -90 | 5 |
| -60 | 13 |
| -30 | 17 |
| 0 | 12 |
| 30 | 5 |
| 60 | 4 |
| 90 | 10 |
| 120 | 15 |
| 150 | 12 |
| 180 | 5 |

Fc1ccc(C2=CC2)cc1

| C4-C5-C6-C7 angle (degrees) | torsional energy (kJ/mol) |
| --- | --- |
| -150 | 3 |
| -120 | 12 |
| -90 | 20 |
| -60 | 12 |
| -30 | 3 |
| 0 | 0 |
| 30 | 3 |
| 60 | 12 |
| 90 | 20 |
| 120 | 12 |
| 150 | 3 |
| 180 | 0 |